## Deprotonation enthalpies (computed, gas phase, 298.15 K, ±0.02 eV)

### COC(=N)C[N+](=O)[O-]

| ion formed | atom | deprotonation enthalpy (eV) |
| --- | --- | --- |
| COC(=N)[CH-][N+](=O)[O-] | C | 14.507 |

### CS(=O)C1CCC=C1S

| ion formed | atom | deprotonation enthalpy (eV) |
| --- | --- | --- |
| CS(=O)C1CCC=C1[S-] | S | 14.480 |
| CS(=O)[C-]1CCC=C1S | C | 15.870 |

### CC(C)C=CO

| ion formed | atom | deprotonation enthalpy (eV) |
| --- | --- | --- |
| CC(C)C=C[O-] | O | 15.409 |